Calculated isomers of C18H17N3O2 (isolated molecules, 298.15 K, machine-learned potential, ±1 kcal/mol)

{"isomer": "COc1cc2cnccc2nc1[C@H](NC(C)=O)c1ccccc1", "delta_h_relative_to_the_lowest_isomer_listed_kcal_per_mol": 0.0}
{"isomer": "CN(c1[nH]cc2c1CCC2)c1cccc2cnc(C(=O)O)cc12", "delta_h_relative_to_the_lowest_isomer_listed_kcal_per_mol": 1.2}
{"isomer": "COC(=O)c1cc(CCCc2cccc3ncccc23)cnn1", "delta_h_relative_to_the_lowest_isomer_listed_kcal_per_mol": 21.4}
{"isomer": "O/N=C/n1cnc2ccc(Oc3ccc4c(c3)CCCC4)cc21", "delta_h_relative_to_the_lowest_isomer_listed_kcal_per_mol": 39.7}
{"isomer": "OCC[C@H](c1cccc(/C=N/O)c1)c1cnc2ccccc2n1", "delta_h_relative_to_the_lowest_isomer_listed_kcal_per_mol": 40.6}
{"isomer": "COc1ccc(COC/C=C/c2ccnc3cncnc23)cc1", "delta_h_relative_to_the_lowest_isomer_listed_kcal_per_mol": 41.1}
{"isomer": "OC[C@H](OCc1cccc2cnccc12)c1cncc2c1NC2", "delta_h_relative_to_the_lowest_isomer_listed_kcal_per_mol": 49.5}